Tautomers, calculated (isolated molecules, 298.15 K, machine-learned potential, ±0.6 kcal/mol)

tautomer A	tautomer B	ΔH (A to B) (kcal/mol)	ΔG (A to B) (kcal/mol)	B at equilibrium (%)
COC(=O)C(CN)CC(C)C	COC(O)=C(CN)CC(C)C	21.6	21.4	<1
CC(=O)CC(O)C=CC(=O)C1CO1	CC(O)=CC(O)C=CC(=O)C1CO1	10.5	11.8	<1
CC(=O)CC(O)C=CC(=O)C1CO1	C=C(O)CC(O)C=CC(O)=C1CO1	32.5	33.2	<1
CC(=O)CC(O)C=CC(=O)C1CO1	CC(=O)CC(O)C=CC(O)=C1CO1	21.2	20.8	<1
CC(=O)CC(O)C=CC(=O)C1CO1	CC(O)=CC(O)C=CC(O)=C1CO1	30.5	30.7	<1
CS(=O)C(=O)C(=O)C1CC1	CS(=O)C(=O)C(O)=C1CC1	14.9	15.1	<1
C#Cc1cc(CN)ccc1C(C)=O	C#Cc1cc(CN)ccc1C(=C)O	11.3	11.3	<1